# Calculated tautomers (isolated molecules, 298.15 K, ±0.5 kcal/mol)

tautomer A: tautomer B; ΔH (A to B) (kcal/mol); ΔG (A to B) (kcal/mol); B at equilibrium (%)
- CN(C)c1cnc(N)nc1: CN(C)c1cnc(=N)[nH]c1; 17.5; 17.5; <1
- CN(C)c1cnc(O)nc1: CN(C)c1cnc(=O)[nH]c1; 3.4; 3.5; <1
- CN(C)c1ncc(C(N)=O)cn1: CN(C)c1ncc(C(=N)O)cn1; 11.4; 11.7; <1
- COC(=O)c1cnc(C(C)C)nc1: COC(=O)C1C=NC(=C(C)C)N=C1; 27.6; 27.4; <1
- COC(=O)c1cnc(C(C)C)nc1: COC(O)=c1cnc(=C(C)C)nc1; 41.1; 40.5; <1
- COC(=O)c1cnc(C(C)C)nc1: COC(=O)C1=CNC(=C(C)C)N=C1; 18.3; 17.7; <1
- COC(=O)c1cnc(C(N)=O)nc1: COC(=O)c1cnc(C(=N)O)nc1; 10.7; 11.5; <1
- COC(=O)c1cnc(C)nc1: C=c1ncc(=C(O)OC)cn1; 45.5; 46.0; <1
- COC(=O)c1cnc(C)nc1: C=C1N=CC(C(=O)OC)C=N1; 32.7; 33.4; <1
- COC(=O)c1cnc(C)nc1: C=C1N=CC(C(=O)OC)=CN1; 20.2; 20.9; <1
- COC(=O)c1cnc(Cc2ccccc2)nc1: COC(O)=c1cnc(=Cc2ccccc2)nc1; 40.1; 39.9; <1
- COC(=O)c1cnc(Cc2ccccc2)nc1: COC(=O)C1=CNC(=Cc2ccccc2)N=C1; 15.4; 15.5; <1
- COC(=O)c1cnc(Cc2ccccc2)nc1: COC(=O)C1C=NC(=Cc2ccccc2)N=C1; 27.8; 27.8; <1
- COC(=O)c1cnc(S)nc1: COC(O)=C1C=NC(=S)N=C1; 43.2; 43.1; <1
- COC(=O)c1cnc(S)nc1: COC(=O)C1C=NC(=S)N=C1; 35.8; 35.7; <1
- COC(=O)c1cnc(S)nc1: COC(=O)c1cnc(=S)[nH]c1; 5.9; 6.1; <1